**Calculated bond strengths (gas phase, 298.15 K, machine-learned potential, ±0.02 eV)**

CC(=O)c1cnc(C#N)nc1

bond: radicals formed, bond dissociation enthalpy (eV)
C-C: [CH3] + N#Cc1ncc([C]=O)cn1, 3.770
C-C: C[C]=O + N#Cc1nc[c]cn1, 4.247
C-C: CC(=O)c1cn[c]nc1 + [C]#N, 5.395
C-H: [CH2]C(=O)c1cnc(C#N)nc1 + [H], 4.185
C-H: CC(=O)c1[c]nc(C#N)nc1 + [H], 4.635

CC(=O)c1cnc(C(C)=O)nc1

C-C: [CH3] + CC(=O)c1ncc([C]=O)cn1, 3.750
C-C: C[C]=O + CC(=O)c1nc[c]cn1, 4.249
C-C: CC(=O)c1cn[c]nc1 + C[C]=O, 3.943
C-C: CC(=O)c1cnc([C]=O)nc1 + [CH3], 3.728
C-H: [CH2]C(=O)c1cnc(C(C)=O)nc1 + [H], 4.184
C-H: CC(=O)c1[c]nc(C(C)=O)nc1 + [H], 4.564
C-H: [CH2]C(=O)c1ncc(C(C)=O)cn1 + [H], 4.134